## Reaction energies (calculated, gas phase, 298.15 K, ±3 kJ/mol)

reaction: ΔH (kJ/mol)
CC(=O)OC(C)CCS + methane (C) → ethane (CC) + CC(CCS)OC=O: 45